Bond strengths (calculated, isolated molecules, 298.15 K, from a machine-learned potential, ±0.5 kcal/mol):

Cc1csc(C(C)C)n1:

bond: radicals formed | bond dissociation enthalpy (kcal/mol)
C-C: C[CH]c1nc(C)cs1 + [CH3] (methyl radical) | 75.1
C-H: C[C](C)c1nc(C)cs1 + [H] (hydrogen atom) | 82.9
C-H: [CH2]c1csc(C(C)C)n1 + [H] (hydrogen atom) | 90.4
C-H: [CH2]C(C)c1nc(C)cs1 + [H] (hydrogen atom) | 101.9
C-C: Cc1cs[c]n1 + C[CH]C (isopropyl radical) | 102.3
C-C: [CH3] (methyl radical) + CC(C)c1n[c]cs1 | 106.6
C-H: Cc1[c]sc(C(C)C)n1 + [H] (hydrogen atom) | 118.4

CC(C)c1cccc(C(=O)NCN)c1:

C-C: [CH3] (methyl radical) + C[CH]c1cccc(C(=O)NCN)c1 | 76.9
C-N: [CH2]NC(=O)c1cccc(C(C)C)c1 + [NH2] (amino radical) | 82.6
C-H: C[C](C)c1cccc(C(=O)NCN)c1 + [H] (hydrogen atom) | 86.8
C-N: CC(C)c1cccc(C([NH])=O)c1 + [CH2]N | 91.0
C-H: CC(C)c1cccc(C(=O)N[CH]N)c1 + [H] (hydrogen atom) | 93.4
C-N: CC(C)c1cccc([C]=O)c1 + [NH]CN | 96.5
C-C: C[CH]C (isopropyl radical) + NCNC(=O)c1c[c]ccc1 | 101.3
C-C: CC(C)c1c[c]ccc1 + NCN[C]=O | 101.3
C-H: [CH2]C(C)c1cccc(C(=O)NCN)c1 + [H] (hydrogen atom) | 101.7
N-H: CC(C)c1cccc(C(=O)NC[NH])c1 + [H] (hydrogen atom) | 101.9
N-H: CC(C)c1cccc(C(=O)[N]CN)c1 + [H] (hydrogen atom) | 106.7
C-H: CC(C)c1[c]c(C(=O)NCN)ccc1 + [H] (hydrogen atom) | 110.3
C-H: CC(C)c1cc[c]c(C(=O)NCN)c1 + [H] (hydrogen atom) | 111.0
C-H: CC(C)c1[c]ccc(C(=O)NCN)c1 + [H] (hydrogen atom) | 112.3
C-H: CC(C)c1c[c]cc(C(=O)NCN)c1 + [H] (hydrogen atom) | 112.6

Nc1cccc([N+](=O)[O-])n1:

C-N: Nc1ccc[c]n1 + O=[N+][O-] | 67.4
N-H: [NH]c1cccc([N+](=O)[O-])n1 + [H] (hydrogen atom) | 97.2
C-N: [NH2] (amino radical) + O=[N+]([O-])c1ccc[c]n1 | 107.6
C-H: Nc1c[c]cc([N+](=O)[O-])n1 + [H] (hydrogen atom) | 113.1
C-H: Nc1[c]ccc([N+](=O)[O-])n1 + [H] (hydrogen atom) | 114.0
C-H: Nc1cc[c]c([N+](=O)[O-])n1 + [H] (hydrogen atom) | 116.5

C#CCNC(=O)OCCc1ccccc1:

C-C: C#CCNC(=O)O[CH2] + [CH2]c1ccccc1 (benzyl radical) | 78.1
C-H: C#C[CH]NC(=O)OCCc1ccccc1 + [H] (hydrogen atom) | 82.0
C-N: C#C[CH2] + [NH]C(=O)OCCc1ccccc1 | 82.4
C-H: C#CCNC(=O)OC[CH]c1ccccc1 + [H] (hydrogen atom) | 89.5
C-O: C#CCNC([O])=O + [CH2]Cc1ccccc1 | 91.1
C-H: C#CCNC(=O)O[CH]Cc1ccccc1 + [H] (hydrogen atom) | 98.7
C-O: C#CCN[C]=O + [O]CCc1ccccc1 | 99.7
C-N: C#CC[NH] + O=[C]OCCc1ccccc1 | 101.3
C-C: C#CCNC(=O)OC[CH2] + [c]1ccccc1 (phenyl radical) | 104.2
N-H: C#CC[N]C(=O)OCCc1ccccc1 + [H] (hydrogen atom) | 108.6
C-H: C#CCNC(=O)OCCc1[c]cccc1 + [H] (hydrogen atom) | 112.5
C-H: C#CCNC(=O)OCCc1c[c]ccc1 + [H] (hydrogen atom) | 112.6
C-H: C#CCNC(=O)OCCc1cc[c]cc1 + [H] (hydrogen atom) | 112.9
C-C: [C]#C + [CH2]NC(=O)OCCc1ccccc1 | 116.1
C-H: [C]#CCNC(=O)OCCc1ccccc1 + [H] (hydrogen atom) | 133.2

SC1CC=CCC1:

C-S: [SH] (sulfanyl radical) + [CH]1CC=CCC1 | 74.7
C-H: SC1[CH]C=CCC1 + [H] (hydrogen atom) | 83.7
C-H: SC1C[CH]C=CC1 + [H] (hydrogen atom) | 83.9
S-H: [S]C1CC=CCC1 + [H] (hydrogen atom) | 87.5
C-H: S[C]1CC=CCC1 + [H] (hydrogen atom) | 93.4
C-H: SC1[CH]CC=CC1 + [H] (hydrogen atom) | 97.9
C-H: SC1C[C]=CCC1 + [H] (hydrogen atom) | 109.4
C-H: SC1CC=[C]CC1 + [H] (hydrogen atom) | 109.7

CC(C)(C)c1nc2ccc(S)cc2[nH]1:

C-C: [CH3] (methyl radical) + C[C](C)c1nc2ccc(S)cc2[nH]1 | 75.0
S-H: CC(C)(C)c1nc2ccc([S])cc2[nH]1 + [H] (hydrogen atom) | 77.7
C-S: CC(C)(C)c1nc2cc[c]cc2[nH]1 + [SH] (sulfanyl radical) | 87.7
N-H: CC(C)(C)C1=Nc2ccc(S)cc2[N]1 + [H] (hydrogen atom) | 94.3
C-H: [CH2]C(C)(C)c1nc2ccc(S)cc2[nH]1 + [H] (hydrogen atom) | 101.8
C-C: C[C](C)C (tert-butyl radical) + Sc1ccc2n[c][nH]c2c1 | 106.5
C-H: CC(C)(C)c1nc2c[c]c(S)cc2[nH]1 + [H] (hydrogen atom) | 113.2
C-H: CC(C)(C)c1nc2ccc(S)[c]c2[nH]1 + [H] (hydrogen atom) | 113.6
C-H: CC(C)(C)c1nc2[c]cc(S)cc2[nH]1 + [H] (hydrogen atom) | 114.2

CC(=O)CC=CN(C)C:

C-N: C[N]C=CCC(C)=O + [CH3] (methyl radical) | 66.4
C-C: C[C]=O (acetyl radical) + [CH2]C=CN(C)C | 67.2
C-H: CC(=O)[CH]C=CN(C)C + [H] (hydrogen atom) | 75.3
C-C: [CH3] (methyl radical) + CN(C)C=CC[C]=O | 84.0
C-H: [CH2]N(C)C=CCC(C)=O + [H] (hydrogen atom) | 91.0
C-N: [CH]=CCC(C)=O + C[N]C | 95.6
C-C: [CH2]C(C)=O + [CH]=CN(C)C | 95.8
C-H: [CH2]C(=O)CC=CN(C)C + [H] (hydrogen atom) | 96.0
C-H: CC(=O)CC=[C]N(C)C + [H] (hydrogen atom) | 106.3
C-H: CC(=O)C[C]=CN(C)C + [H] (hydrogen atom) | 110.1

CS(=O)(=O)COCOCB(O)O:

C-S: C[S](=O)=O + [CH2]OCOCB(O)O | 67.9
C-S: [CH3] (methyl radical) + O=[S](=O)COCOCB(O)O | 71.6
C-O: CS(=O)(=O)COC[O] + [CH2]B(O)O | 80.2
C-O: [CH2]S(C)(=O)=O + [O]COCB(O)O | 86.4
C-O: [CH2]OCS(C)(=O)=O + [O]CB(O)O | 88.7
C-H: CS(=O)(=O)COCO[CH]B(O)O + [H] (hydrogen atom) | 89.7
C-O: CS(=O)(=O)C[O] + [CH2]OCB(O)O | 91.6
C-H: CS(=O)(=O)[CH]OCOCB(O)O + [H] (hydrogen atom) | 97.8
C-H: CS(=O)(=O)CO[CH]OCB(O)O + [H] (hydrogen atom) | 99.5
C-B: [CH2]OCOCS(C)(=O)=O + O[B]O | 101.7
C-H: [CH2]S(=O)(=O)COCOCB(O)O + [H] (hydrogen atom) | 104.7
O-H: CS(=O)(=O)COCOCB([O])O + [H] (hydrogen atom) | 118.8
B-O: CS(=O)(=O)COCOC[B]O + [OH] (hydroxyl radical) | 152.4